Isomers of C12H14FN3O7S, computed (isolated molecules, 298.15 K, from a machine-learned potential, ±0.015 eV)

isomer: relative enthalpy (eV)
NS(=O)(=O)c1ccncc1N(C(=O)O)[C@H](F)OC(=O)[C@@H]1CCCO1: 0.061
NS(=O)(=O)c1ccncc1N(C(=O)O)[C@H](F)OC(=O)[C@H]1CCCO1: 0.000